Conformers (calculated, isolated molecules, atoms numbered as in the SMILES, hydrogens last, ±0.4 kJ/mol):

O=C(COc1ccccc1)/N=C/[C@@H]1CO1

{"conformer": "1", "shape": "O1-C2-C3-O4 -155°; C2-C3-O4-C5 64°; C3-O4-C5-C6 -170°; O1-C2-N11-C12 75°; N11-C12-C13-C14 -138°", "relative_energy_kj_per_mol": 0.00}
{"conformer": "2", "shape": "O1-C2-C3-O4 9°; C2-C3-O4-C5 73°; C3-O4-C5-C6 -180°; O1-C2-N11-C12 -45°; N11-C12-C13-C14 -146°", "relative_energy_kj_per_mol": 8.38}
{"conformer": "3", "shape": "O1-C2-C3-O4 12°; C2-C3-O4-C5 72°; C3-O4-C5-C6 2°; O1-C2-N11-C12 -45°; N11-C12-C13-C14 -147°", "relative_energy_kj_per_mol": 8.39}
{"conformer": "4", "shape": "O1-C2-C3-O4 2°; C2-C3-O4-C5 -77°; C3-O4-C5-C6 -177°; O1-C2-N11-C12 -43°; N11-C12-C13-C14 -146°", "relative_energy_kj_per_mol": 8.98}
{"conformer": "5", "shape": "O1-C2-C3-O4 8°; C2-C3-O4-C5 -179°; C3-O4-C5-C6 0°; O1-C2-N11-C12 -41°; N11-C12-C13-C14 -146°", "relative_energy_kj_per_mol": 11.30}

COC(=O)[C@@H]1CC[C@@H]2CCCCC[C@H]2C1

{"conformer": "1", "shape": "C1-O2-C3-O4 0°; O2-C3-C5-C6 -48°; C3 on C5 axial; C9 on C8 equatorial; C13 on C14 equatorial", "relative_energy_kj_per_mol": 0.00}
{"conformer": "2", "shape": "C1-O2-C3-O4 1°; O2-C3-C5-C6 -151°", "relative_energy_kj_per_mol": 4.19}
{"conformer": "3", "shape": "C1-O2-C3-O4 0°; O2-C3-C5-C6 -66°", "relative_energy_kj_per_mol": 4.57}
{"conformer": "4", "shape": "C1-O2-C3-O4 -1°; O2-C3-C5-C6 -92°", "relative_energy_kj_per_mol": 4.59}

COC(=O)[C@@H]1CC[C@H]2CCCCC[C@@H]2C1

{"conformer": "1", "shape": "C1-O2-C3-O4 1°; O2-C3-C5-C6 -159°; C3 on C5 equatorial; C9 on C8 equatorial; C13 on C14 equatorial", "relative_energy_kj_per_mol": 0.00}
{"conformer": "2", "shape": "C1-O2-C3-O4 1°; O2-C3-C5-C6 -165°; C3 on C5 equatorial; C9 on C8 equatorial; C13 on C14 equatorial", "relative_energy_kj_per_mol": 1.68}
{"conformer": "3", "shape": "C1-O2-C3-O4 0°; O2-C3-C5-C6 -70°; C3 on C5 equatorial; C9 on C8 equatorial; C13 on C14 equatorial", "relative_energy_kj_per_mol": 2.01}
{"conformer": "4", "shape": "C1-O2-C3-O4 0°; O2-C3-C5-C6 61°; C3 on C5 equatorial; C9 on C8 equatorial; C13 on C14 equatorial", "relative_energy_kj_per_mol": 2.69}
{"conformer": "5", "shape": "C1-O2-C3-O4 0°; O2-C3-C5-C6 69°; C3 on C5 equatorial; C9 on C8 equatorial; C13 on C14 equatorial", "relative_energy_kj_per_mol": 4.95}